Geometry, computed (isolated molecules, Å, at the energy minimum):

18
C7H8N2O
H 0.6118 -3.1965 -1.5234
H -2.8705 -0.1532 -0.8213
C 1.3063 0.4399 0.6163
C -2.6605 1.6624 0.2111
C 1.7833 -0.7685 0.0910
H 2.8119 -1.0751 0.2096
H 3.1244 1.2007 1.1293
C -2.2037 0.5103 -0.2842
C -0.4426 -1.1638 -0.7086
O 1.3396 -2.7421 -1.0928
C -0.8126 0.0542 -0.1531
H -1.1693 -1.7744 -1.2281
H -3.6935 1.9498 0.0849
N 0.0475 0.8513 0.4994
N 2.1456 1.2574 1.3452
H 1.7954 2.1936 1.4566
H -1.9985 2.3255 0.7481
C 0.8855 -1.5715 -0.5800

Structure: C=Cc1cc(O)cc(N)n1

30
C9H19NO
C -0.4272 -0.8930 0.8464
H 2.5395 -0.6998 0.6133
C 0.0023 -0.0502 -0.3621
H 3.2586 -0.8163 -0.9944
C -1.5884 -0.2710 1.6225
H 1.9216 -2.2694 -2.0473
C -0.8857 2.0117 0.8562
C 0.2829 1.3866 0.0989
C 1.1150 -2.0118 -1.3629
H -1.4537 -1.0623 -1.6096
H 2.7029 0.7422 -0.4101
H 0.1745 -2.2440 -1.8556
H 0.2710 0.3380 -2.6619
H 0.5554 1.9934 -0.7659
H 1.1359 1.3796 0.7793
H -2.4879 -0.2681 1.0021
H -0.7034 -1.8974 0.5211
H -1.8152 -0.8908 2.4913
C -1.2696 1.1540 2.0560
C 2.4808 -0.3201 -0.4165
H -1.7487 2.1385 0.1999
C -1.1104 -0.0381 -1.4246
H -0.4326 1.1340 2.7612
H -0.5995 3.0122 1.1835
O -0.6690 0.5666 -2.6190
H 1.2083 -2.6498 -0.4749
H -2.1194 1.5891 2.5836
H 0.4300 -0.9999 1.5190
N 1.2025 -0.5879 -1.0586
H -1.9705 0.5240 -1.0707

Structure: CN(C)C1(CO)CCCCC1

35
C14H18O2S
C 1.3957 0.3558 0.6120
H 3.4471 -0.1173 0.9950
H 2.5242 1.1885 -2.9764
H 1.0998 0.0968 1.6190
H -1.0462 0.2808 2.1007
H 5.1622 -1.0233 -0.2040
H -3.0562 -2.9691 0.1155
C -3.6779 0.5037 0.9634
C -2.7987 1.4525 1.7183
H -1.7247 -4.0542 -0.3567
H -4.7346 0.5038 1.2032
C -1.8147 -0.3545 -0.4424
H -2.3780 -2.9037 -1.5507
C -2.1627 -3.0691 -0.4956
S -0.9299 -1.8911 0.0733
H -3.0468 1.4115 2.7802
H 0.1476 1.4278 -2.3324
C 0.4420 0.7835 -0.3033
C 2.1952 0.9542 -1.9740
H 5.4708 0.6643 0.2733
C 5.3911 -0.0217 -0.5719
C 2.7386 0.2220 0.2555
C -3.2404 -0.3069 -0.0038
C 0.8698 1.0831 -1.6016
O 4.4173 0.4186 -1.4975
H 6.3311 -0.0404 -1.1127
H -1.7489 -0.4209 -1.5341
O -0.9404 -1.9744 1.5561
H -1.4364 1.7200 -0.5419
C 3.1394 0.5183 -1.0422
H -3.9467 -0.9468 -0.5165
H -0.7134 1.9968 1.8513
C -1.0262 0.8836 0.0358
C -1.3189 1.1554 1.5118
H -3.0303 2.4726 1.3934

Structure: COc1ccc([C@@H]2CCC=C[C@@H]2[S@](C)=O)cc1